**Calculated proton affinity by substituent (gas phase, 298.15 K, from a machine-learned potential, ±2 kJ/mol)**

| substituent | molecule | product | proton affinity (kJ/mol) |
| --- | --- | --- | --- |
| carboxy | NC(=O)c1ccc(C(=O)O)nc1 | NC(=O)c1ccc(C(=O)O)[nH+]c1 | 907.2 |
| mercapto | NC(=O)c1ccc(S)nc1 | NC(=O)c1ccc(S)[nH+]c1 | 908.8 |
| ethynyl | C#Cc1ccc(C(N)=O)cn1 | C#Cc1ccc(C(N)=O)c[nH+]1 | 922.3 |
| vinyl | C=Cc1ccc(C(N)=O)cn1 | C=Cc1ccc(C(N)=O)c[nH+]1 | 930.5 |
| ethyl | CCc1ccc(C(N)=O)cn1 | CCc1ccc(C(N)=O)c[nH+]1 | 939.5 |